**Conformers, computed (gas phase, atoms numbered as in the SMILES, hydrogens last, machine-learned potential, ±0.4 kJ/mol)**

C1N[C@H]2NCOCC[C@@H]2N1

conformer: shape, ΔE (kJ/mol)
- 1: differs in other angles, 0.0
- 2: differs in other angles, 3.6
- 3: differs in other angles, 9.8
- 4: differs in other angles, 12.4
- 5: differs in other angles, 25.0

C1N[C@H]2CCS[C@@H]2CO1

- 1: differs in other angles, 0.0
- 2: differs in other angles, 13.8

C1N[C@H]2CCS[C@H]2N1

- 1: differs in other angles, 0.0
- 2: differs in other angles, 5.0
- 3: differs in other angles, 9.8
- 4: differs in other angles, 13.6
- 5: differs in other angles, 19.3

C1N[C@H]2SCC[C@@H]2N1

- 1: differs in other angles, 0.0
- 2: differs in other angles, 3.1
- 3: differs in other angles, 6.8